Calculated conformers (gas phase, atoms numbered as in the SMILES, hydrogens last, from a machine-learned potential, ±0.1 kcal/mol)

O/N=C\c1ccc(C(F)(F)F)cc1:

conformer  shape                                                    ΔE (kcal/mol)
1          H14-O1-N2-C3 -180°; N2-C3-C4-C5 -1°; C6-C7-C8-F9 81°     0.00
2          H14-O1-N2-C3 -180°; N2-C3-C4-C5 -180°; C6-C7-C8-F9 -40°  0.01

O/N=C\c1ccco1:

conformer  shape                                ΔE (kcal/mol)
1          H9-O1-N2-C3 180°; N2-C3-C4-C5 0°     0.00
2          H9-O1-N2-C3 180°; N2-C3-C4-C5 -180°  3.31
3          H9-O1-N2-C3 0°; N2-C3-C4-C5 180°     5.13

CC(=O)NC=O:

conformer  shape                                ΔE (kcal/mol)
1          C1-C2-N4-C5 180°; C2-N4-C5-O6 -180°  0.00
2          C1-C2-N4-C5 0°; C2-N4-C5-O6 0°       0.74
3          C1-C2-N4-C5 -1°; C2-N4-C5-O6 -179°   0.76
4          C1-C2-N4-C5 -179°; C2-N4-C5-O6 0°    6.60

COC=O (methyl formate):

conformer  shape              ΔE (kcal/mol)
1          C1-O2-C3-O4 0°     0.00
2          C1-O2-C3-O4 -180°  5.35

O=CCC(=O)O:

conformer  shape                                                                              ΔE (kcal/mol)
1          O1-C2-C3-C4 137°; C2-C3-C4-O5 4°; C3-C4-O6-H10 180°                                0.00
2          O1-C2-C3-C4 1°; C2-C3-C4-O5 97°; C3-C4-O6-H10 176°                                 0.54
3          O1-C2-C3-C4 0°; C2-C3-C4-O5 180°; C3-C4-O6-H10 0°; hydrogen bond O6-H···O1 1.77 Å  0.56
4          O1-C2-C3-C4 140°; C2-C3-C4-O5 9°; C3-C4-O6-H10 1°                                  5.12

O=CO (formic acid):

conformer  shape              ΔE (kcal/mol)
1          O1-C2-O3-H5 0°     0.00
2          O1-C2-O3-H5 -180°  4.24